## Calculated reaction thermochemistry (gas phase, 298.15 K, from a machine-learned potential, ±3 kJ/mol)

| reaction | type | reaction enthalpy (kJ/mol) |
| --- | --- | --- |
| C=C(C)C1C=CCC=C1 + hydrogen chloride (Cl) → CC(C)(Cl)C1C=CCC=C1 | addition of hydrogen chloride to the C=C bond | -71.9 |
| C=C(C)C1C=CCC=C1 + chlorine (ClCl) → C=C(CCl)C1C=CCC=C1 + hydrogen chloride (Cl) | chlorination of a saturated carbon | -112.7 |
| C=C(C)C1C=CCC=C1 + 1,3-butadiene (C=CC=C) → CC1(C2C=CCC=C2)CC=CCC1 | Diels-Alder reaction with 1,3-butadiene | -155.8 |
| C=C(C)C1C=CCC=C1 + hydrogen ([H][H]) → C=C(C)C1C=CCCC1 | hydrogenation of the C=C bond | -109.9 |
| C=C(C)C1C=CCC=C1 + hydrogen bromide (Br) → CC(CBr)C1C=CCC=C1 | addition of hydrogen bromide to the C=C bond | -63.2 |
| C=C(C)C1C=CCC=C1 + chlorine (ClCl) → C=C(C)C1(Cl)C=CCC=C1 + hydrogen chloride (Cl) | chlorination of a saturated carbon | -126.7 |
| C=C(C)C1C=CCC=C1 + bromine (BrBr) → CC(Br)(CBr)C1C=CCC=C1 | addition of bromine to the C=C bond | -120.4 |
| C=C(C)C1C=CCC=C1 + water (O) → CC(C)(O)C1C=CCC=C1 | addition of water to the C=C bond | -52.7 |
| C=CC1C=CC(C(F)(F)F)C=C1 + hydrogen ([H][H]) → CCC1C=CC(C(F)(F)F)C=C1 | hydrogenation of the C=C bond | -128.9 |
| C=CC1C=CC(C(F)(F)F)C=C1 + 1,3-butadiene (C=CC=C) → FC(F)(F)C1C=CC(C2CC=CCC2)C=C1 | Diels-Alder reaction with 1,3-butadiene | -167.9 |
| C=CC1C=CC(C(F)(F)F)C=C1 + bromine (BrBr) → C=CC1C=CC(C(F)(F)F)C(Br)C1Br | addition of bromine to the C=C bond | -99.5 |
| C=CC1C=CC(C(F)(F)F)C=C1 + methane (C) → ethylene (C=C) + CC1C=CC(C(F)(F)F)C=C1 | exchange of groups with methane | 19.2 |
| C=CC1C=CC(C(F)(F)F)C=C1 + hydrogen bromide (Br) → C=CC1C=CC(C(F)(F)F)C(Br)C1 | addition of hydrogen bromide to the C=C bond | -61.1 |
| C=CC1C=CC(C(F)(F)F)C=C1 + water (O) → OCCC1C=CC(C(F)(F)F)C=C1 | addition of water to the C=C bond | -39.4 |
| C=CC1C=CC(C(F)(F)F)C=C1 + chlorine (ClCl) → C=CC1C=CC(Cl)(C(F)(F)F)C=C1 + hydrogen chloride (Cl) | chlorination of a saturated carbon | -112.6 |
| C=CC1C=CC(C(F)(F)F)C=C1 + bromine (BrBr) → FC(F)(F)C1C=CC(C(Br)CBr)C=C1 | addition of bromine to the C=C bond | -122.1 |
| C=CC1C=CC(F)C=C1 + 1,3-butadiene (C=CC=C) → FC1C=CC(C2CC=CCC2)C=C1 | Diels-Alder reaction with 1,3-butadiene | -166.6 |
| C=CC1C=CC(F)C=C1 + water (O) → C=CC1C=CC(F)CC1O | addition of water to the C=C bond | -47.0 |
| C=CC1C=CC(F)C=C1 + hydrogen ([H][H]) → CCC1C=CC(F)C=C1 | hydrogenation of the C=C bond | -128.5 |
| C=CC1C=CC(F)C=C1 + bromine (BrBr) → C=CC1C=CC(F)C(Br)C1Br | addition of bromine to the C=C bond | -108.8 |
| C=CC1C=CC(F)C=C1 + hydrogen chloride (Cl) → FC1C=CC(CCCl)C=C1 | addition of hydrogen chloride to the C=C bond | -62.5 |
| C=CC1C=CC(F)C=C1 + methane (C) → ethylene (C=C) + CC1C=CC(F)C=C1 | exchange of groups with methane | 18.8 |
| C=CC1C=CC(F)C=C1 + hydrogen bromide (Br) → CC(Br)C1C=CC(F)C=C1 | addition of hydrogen bromide to the C=C bond | -81.9 |
| C=CC1C=CC(F)C=C1 + water (O) → CC(O)C1C=CC(F)C=C1 | addition of water to the C=C bond | -53.6 |
| C=CCC1C=CC(c2ccc([N+](=O)[O-])cc2)C=C1 + 1,3-butadiene (C=CC=C) → O=[N+]([O-])c1ccc(C2C=CC(CC3CC=CCC3)C=C2)cc1 | Diels-Alder reaction with 1,3-butadiene | -163.0 |
| C=CCC1C=CC(c2ccc([N+](=O)[O-])cc2)C=C1 + chlorine (ClCl) → C=CC(Cl)C1C=CC(c2ccc([N+](=O)[O-])cc2)C=C1 + hydrogen chloride (Cl) | chlorination of a saturated carbon | -125.9 |
| C=CCC1C=CC(c2ccc([N+](=O)[O-])cc2)C=C1 + 3 hydrogen ([H][H]) → C=CCC1C=CC(c2ccc(N)cc2)C=C1 + 2 water (O) | reduction of the nitro group with hydrogen | -453.2 |
| C=CCC1C=CC(c2ccc([N+](=O)[O-])cc2)C=C1 + water (O) → C=CCC1C=CC(c2ccc([N+](=O)[O-])cc2)C(O)C1 | addition of water to the C=C bond | -41.2 |
| C=CCC1C=CC(c2ccc([N+](=O)[O-])cc2)C=C1 + bromine (BrBr) → O=[N+]([O-])c1ccc(C2C=CC(CC(Br)CBr)C=C2)cc1 | addition of bromine to the C=C bond | -115.3 |
| C=CCC1C=CC(c2ccc([N+](=O)[O-])cc2)C=C1 + methane (C) → ethylene (C=C) + CCC1C=CC(c2ccc([N+](=O)[O-])cc2)C=C1 | exchange of groups with methane | 22.0 |
| C=CCC1C=CC(c2ccc([N+](=O)[O-])cc2)C=C1 + nitric acid (O[N+](=O)[O-]) → C=CCC1C=CC(c2ccc([N+](=O)[O-])cc2[N+](=O)[O-])C=C1 + water (O) | nitration of the aromatic ring with nitric acid | -106.5 |
| C=CCC1C=CC(c2ccc([N+](=O)[O-])cc2)C=C1 + methane (C) → propene (C=CC) + CC1C=CC(c2ccc([N+](=O)[O-])cc2)C=C1 | exchange of groups with methane | 12.1 |
| C=CCC1C=CCC=C1 + hydrogen bromide (Br) → CC(Br)CC1C=CCC=C1 | addition of hydrogen bromide to the C=C bond | -82.7 |
| C=CCC1C=CCC=C1 + water (O) → C=CCC1C=CCCC1O | addition of water to the C=C bond | -42.0 |
| C=CCC1C=CCC=C1 + chlorine (ClCl) → C=CC(Cl)C1C=CCC=C1 + hydrogen chloride (Cl) | chlorination of a saturated carbon | -127.1 |
| C=CCC1C=CCC=C1 + hydrogen chloride (Cl) → C=CCC1C=CCC(Cl)C1 | addition of hydrogen chloride to the C=C bond | -62.6 |
| C=CCC1C=CCC=C1 + methane (C) → ethylene (C=C) + CCC1C=CCC=C1 | exchange of groups with methane | 21.3 |
| C=CCC1C=CCC=C1 + methane (C) → propene (C=CC) + CC1C=CCC=C1 | exchange of groups with methane | 10.5 |
| C=CCC1C=CCC=C1 + hydrogen ([H][H]) → CCCC1C=CCC=C1 | hydrogenation of the C=C bond | -125.6 |
| C=CCC1C=CCC=C1 + bromine (BrBr) → C=CCC1C=CCC(Br)C1Br | addition of bromine to the C=C bond | -122.6 |
| CC#CC1C=CC(Br)C=C1 + hydrogen bromide (Br) → CC#CC1C=CC(Br)CC1Br | addition of hydrogen bromide to the C=C bond | -66.7 |
| CC#CC1C=CC(Br)C=C1 + hydrogen chloride (Cl) → CC#CC1C=CC(Br)CC1Cl | addition of hydrogen chloride to the C=C bond | -60.6 |
| CC#CC1C=CC(Br)C=C1 + hydrogen chloride (Cl) → CC#CC1C=CC(Cl)C=C1 + hydrogen bromide (Br) | exchange of bromine for chlorine | 12.3 |
| CC#CC1C=CC(Br)C=C1 + water (O) → CC#CC1C=CC(Br)C(O)C1 | addition of water to the C=C bond | -45.7 |
| CC#CC1C=CC(Br)C=C1 + hydrogen chloride (Cl) → CC#CC1C=CC(Br)C(Cl)C1 | addition of hydrogen chloride to the C=C bond | -61.6 |
| CC#CC1C=CC(Br)C=C1 + methane (C) → C#CC1C=CC(Br)C=C1 + ethane (CC) | exchange of groups with methane | 29.7 |
| CC#CC1C=CC(Br)C=C1 + chlorine (ClCl) → CC#CC1(Cl)C=CC(Br)C=C1 + hydrogen chloride (Cl) | chlorination of a saturated carbon | -118.3 |
| CC#CC1C=CC(Br)C=C1 + ammonia (N) → CC#CC1C=CC(N)C=C1 + hydrogen bromide (Br) | exchange of bromine for amino | 24.2 |